Computed conformers (gas phase, atoms numbered as in the SMILES, hydrogens last, from a machine-learned potential, ±0.1 kcal/mol)

O/N=C/C1(/C=N/O)CCC1

conformer: shape | energy above the lowest (kcal/mol)
1: H11-O1-N2-C3 180°; N2-C3-C4-C5 -116°; C3-C4-C5-N6 -119°; C5-N6-O7-H14 -180° | 0.00
2: H11-O1-N2-C3 179°; N2-C3-C4-C5 130°; C3-C4-C5-N6 -131°; C5-N6-O7-H14 -179° | 0.60

O/N=C\C1(/C=N/O)CCC1

1: H11-O1-N2-C3 -179°; N2-C3-C4-C5 -73°; C3-C4-C5-N6 -123°; C5-N6-O7-H14 180° | 0.00
2: H11-O1-N2-C3 180°; N2-C3-C4-C5 -67°; C3-C4-C5-N6 -121°; C5-N6-O7-H14 180° | 0.79

CC(=O)N[C@H]1CNC[C@](C)(C(C)=O)C1

1: C1-C2-N4-C5 178°; C2-N4-C5-C6 160°; C8-C9-C11-C12 -167°; N4 on C5 equatorial; C10 on C9 equatorial; C11 on C9 axial | 0.00
2: C1-C2-N4-C5 177°; C2-N4-C5-C6 77°; C8-C9-C11-C12 41°; N4 on C5 equatorial; C10 on C9 equatorial; C11 on C9 axial | 2.65
3: C1-C2-N4-C5 180°; C2-N4-C5-C6 76°; C8-C9-C11-C12 41°; N4 on C5 equatorial; C10 on C9 equatorial; C11 on C9 axial | 2.68
4: C1-C2-N4-C5 176°; C2-N4-C5-C6 78°; C8-C9-C11-C12 41°; N4 on C5 equatorial; C10 on C9 equatorial; C11 on C9 axial | 2.69
5: C1-C2-N4-C5 -176°; C2-N4-C5-C6 -64°; C8-C9-C11-C12 47°; N4 on C5 equatorial; C10 on C9 equatorial; C11 on C9 axial | 3.35